**Effects of one substituent, computed (gas phase)**

**Length of the C:C bond**

substituent,molecule,length of the C:C bond (Å)
chloro,Clc1coc(Br)n1,1.350
ethyl,CCc1coc(Br)n1,1.350
methylsulfonyl,CS(=O)(=O)c1coc(Br)n1,1.350
methyl,Cc1coc(Br)n1,1.350
carboxy,O=C(O)c1coc(Br)n1,1.350
tert-butyl,CC(C)(C)c1coc(Br)n1,1.351
cyclopropyl,Brc1nc(C2CC2)co1,1.352
methoxycarbonyl,COC(=O)c1coc(Br)n1,1.353
ethynyl,C#Cc1coc(Br)n1,1.354
vinyl,C=Cc1coc(Br)n1,1.355
phenyl,Brc1nc(-c2ccccc2)co1,1.355
dimethylamino,CN(C)c1coc(Br)n1,1.360

**Length of the C:O bond**

substituent,molecule,length of the C:O bond (Å)
methoxy,COc1cc(Cl)no1,1.333
acetoxy,CC(=O)Oc1cc(Cl)no1,1.334
chloro,Clc1cc(Cl)on1,1.338
bromo,Clc1cc(Br)on1,1.338
trifluoromethyl,FC(F)(F)c1cc(Cl)no1,1.339
acetamido,CC(=O)Nc1cc(Cl)no1,1.341
hydroxymethyl,OCc1cc(Cl)no1,1.343
methylthio,CSc1cc(Cl)no1,1.345
cyclopropyl,Clc1cc(C2CC2)on1,1.347
isopropyl,CC(C)c1cc(Cl)no1,1.348
vinyl,C=Cc1cc(Cl)no1,1.348
phenyl,Clc1cc(-c2ccccc2)on1,1.348

**Length of the N:O bond**

substituent,molecule,length of the N:O bond (Å)
dihydroxyboryl,CC(=O)Cc1cc(B(O)O)on1,1.386
difluoromethyl,CC(=O)Cc1cc(C(F)F)on1,1.390
H,CC(=O)Cc1ccon1,1.392
isopropenyl,C=C(C)c1cc(CC(C)=O)no1,1.392
2-oxopropyl,CC(=O)Cc1cc(CC(C)=O)on1,1.392
amino,CC(=O)Cc1cc(N)on1,1.412